Computed bond dissociation enthalpy by substituent (isolated molecules, 298.15 K, ±0.02 eV):

substituent: molecule | product | bond dissociation enthalpy (eV)
methylsulfonyl: CC#Cc1cc(S(C)(=O)=O)no1 | CC#Cc1[c]c(S(C)(=O)=O)no1 + [H] | 5.368
mercapto: CC#Cc1cc(S)no1 | CC#Cc1[c]c(S)no1 + [H] | 5.300
bromo: CC#Cc1cc(Br)no1 | CC#Cc1[c]c(Br)no1 + [H] | 5.331
H: CC#Cc1ccno1 | CC#Cc1[c]cno1 + [H] | 5.283
ethyl: CC#Cc1cc(CC)no1 | CC#Cc1[c]c(CC)no1 + [H] | 5.258
4-aminophenyl: CC#Cc1cc(-c2ccc(N)cc2)no1 | CC#Cc1[c]c(-c2ccc(N)cc2)no1 + [H] | 5.244
4-(trifluoromethyl)phenyl: CC#Cc1cc(-c2ccc(C(F)(F)F)cc2)no1 | CC#Cc1[c]c(-c2ccc(C(F)(F)F)cc2)no1 + [H] | 5.258
4-methylphenyl: CC#Cc1cc(-c2ccc(C)cc2)no1 | CC#Cc1[c]c(-c2ccc(C)cc2)no1 + [H] | 5.249

nitro: COC(N)C(=O)NC[N+](=O)[O-] | COC(N)C([NH])=O + [CH2][N+](=O)[O-] | 4.336
trifluoromethyl: COC(N)C(=O)NCC(F)(F)F | COC(N)C([NH])=O + [CH2]C(F)(F)F | 4.336
isopropyl: COC(N)C(=O)NCC(C)C | COC(N)C([NH])=O + [CH2]C(C)C | 4.327
methylsulfonyl: COC(N)C(=O)NCS(C)(=O)=O | COC(N)C([NH])=O + [CH2]S(C)(=O)=O | 4.424
benzyl: COC(N)C(=O)NCCc1ccccc1 | COC(N)C([NH])=O + [CH2]Cc1ccccc1 | 4.362
bromo: COC(N)C(=O)NCBr | COC(N)C([NH])=O + [CH2]Br | 4.288
acetamido: COC(N)C(=O)NCNC(C)=O | COC(N)C([NH])=O + [CH2]NC(C)=O | 4.193
cyano: COC(N)C(=O)NCC#N | COC(N)C([NH])=O + [CH2]C#N | 3.823
cyclopropyl: COC(N)C(=O)NCC1CC1 | COC(N)C([NH])=O + [CH2]C1CC1 | 4.185
methylthio: COC(N)C(=O)NCSC | COC(N)C([NH])=O + [CH2]SC | 3.999
dimethylamino: COC(N)C(=O)NCN(C)C | COC(N)C([NH])=O + [CH2]N(C)C | 4.053
H: CNC(=O)C(N)OC | [CH3] + COC(N)C([NH])=O | 4.235